## Heats of reaction (calculated, gas phase, 298.15 K, ±0.5 kcal/mol)

| reaction | ΔH (kcal/mol) | Gibbs energy of reaction (kcal/mol) |
| --- | --- | --- |
| CS(=O)CCCF + ClCl ⇌ CS(=O)C(Cl)CCF + Cl | -28.3 | -27.5 |
| CS(=O)CCCF + C ⇌ CCF + CCS(C)=O | 2.4 | 0.5 |
| CS(=O)CCCF + C ⇌ CCCF + CS(C)=O | 3.4 | 1.5 |
| CS(=O)CCCF + ClCl ⇌ O=S(CCl)CCCF + Cl | -24.6 | -23.8 |
| CC(CF)=NO + C ⇌ CC(C)=NO + CF | 3.2 | 2.1 |
| CC(CF)=NO + [H][H] ⇌ CC(CF)NO | -14.0 | -4.8 |
| CC(CF)=NO + C ⇌ CC + ON=CCF | 8.2 | 7.7 |
| CC(CF)=NO + ClCl ⇌ CC(=NO)C(F)Cl + Cl | -30.4 | -29.7 |
| CC(CF)=NO + ClCl ⇌ ON=C(CF)CCl + Cl | -24.7 | -23.9 |
| C#CCCCCC=O + [H][H] ⇌ C=CCCCCC=O | -39.5 | -30.7 |
| C#CCCCCC=O + CN ⇌ C#CCCCCC=NC + O | -4.5 | -3.1 |
| C#CCCCCC=O + NO ⇌ C#CCCCCC=NO + O | -12.7 | -11.1 |
| C#CCCCCC=O + ClCl ⇌ C#CCCCC(Cl)C=O + Cl | -28.2 | -27.7 |
| C#CCCCCC=O + ClCl ⇌ C#CCCC(Cl)CC=O + Cl | -30.4 | -29.7 |
| C#CCCCCC=O + OO ⇌ C#CCCCCC(=O)O + O | -88.9 | -87.5 |
| C#CCCCCC=O + C ⇌ C#CC + CCCCC=O | 2.5 | 1.1 |
| C#CCCCCC=O + [H][H] ⇌ C#CCCCCCO | -16.1 | -7.8 |